**Calculated conformers (isolated molecules, atoms numbered as in the SMILES, hydrogens last, ±0.004 eV)**

OC[C@@H]1CC[C@@H]1CF

conformer: shape | relative energy (eV)
1: H9-O1-C2-C3 -71°; O1-C2-C3-C4 176°; C5-C6-C7-F8 -171° | 0.000
2: H9-O1-C2-C3 -46°; O1-C2-C3-C4 178°; C5-C6-C7-F8 -172° | 0.038
3: H9-O1-C2-C3 179°; O1-C2-C3-C4 173°; C5-C6-C7-F8 -44° | 0.070
4: H9-O1-C2-C3 176°; O1-C2-C3-C4 170°; C5-C6-C7-F8 67° | 0.089
5: H9-O1-C2-C3 180°; O1-C2-C3-C4 -68°; C5-C6-C7-F8 -170° | 0.096

OC[C@@H]1CC[C@H]1CF

1: H9-O1-C2-C3 -47°; O1-C2-C3-C4 179°; C5-C6-C7-F8 175° | 0.000
2: H9-O1-C2-C3 63°; O1-C2-C3-C4 169°; C5-C6-C7-F8 54° | 0.053
3: H9-O1-C2-C3 173°; O1-C2-C3-C4 50°; C5-C6-C7-F8 171° | 0.067
4: H9-O1-C2-C3 57°; O1-C2-C3-C4 -70°; C5-C6-C7-F8 52° | 0.083
5: H9-O1-C2-C3 -177°; O1-C2-C3-C4 -68°; C5-C6-C7-F8 173° | 0.085

C[C@@H](C#C[C@@H]1CC[C@]2(/C=N\O)C[C@H]12)O[C@@H]1CCCSC1

1: C7-C8-C9-N10 -24°; C9-N10-O11-H31 -180°; C1-C2-O14-C15 -177°; C2-O14-C15-C16 -60°; O14 on C15 axial | 0.000
2: C7-C8-C9-N10 -26°; C9-N10-O11-H31 -180°; C1-C2-O14-C15 172°; C2-O14-C15-C16 -84°; O14 on C15 axial | 0.017
3: C7-C8-C9-N10 70°; C9-N10-O11-H31 179°; C1-C2-O14-C15 91°; C2-O14-C15-C16 -158°; O14 on C15 axial | 0.100
4: C7-C8-C9-N10 70°; C9-N10-O11-H31 179°; C1-C2-O14-C15 179°; C2-O14-C15-C16 -66° | 0.143

C[C@@H](C#C[C@H]1CC[C@@]2(/C=N/O)C[C@@H]12)O[C@@H]1CCCSC1

1: C7-C8-C9-N10 147°; C9-N10-O11-H31 178°; C1-C2-O14-C15 -176°; C2-O14-C15-C16 -64° | 0.000
2: C7-C8-C9-N10 153°; C9-N10-O11-H31 178°; C1-C2-O14-C15 148°; C2-O14-C15-C16 -169°; O14 on C15 equatorial | 0.021
3: C7-C8-C9-N10 153°; C9-N10-O11-H31 179°; C1-C2-O14-C15 154°; C2-O14-C15-C16 -160°; O14 on C15 equatorial | 0.021
4: C7-C8-C9-N10 -148°; C9-N10-O11-H31 -179°; C1-C2-O14-C15 149°; C2-O14-C15-C16 -169°; O14 on C15 equatorial | 0.035
5: C7-C8-C9-N10 -137°; C9-N10-O11-H31 -179°; C1-C2-O14-C15 -101°; C2-O14-C15-C16 -170°; O14 on C15 equatorial | 0.075

O=CC(=O)C(=O)B(O)O

1: O1-C2-C3-O4 176°; C2-C3-C5-O6 112°; C3-C5-B7-O8 178°; C5-B7-O8-H11 0°; C5-B7-O9-H12 180° | 0.000
2: O1-C2-C3-O4 140°; C2-C3-C5-O6 -28°; C3-C5-B7-O8 6°; C5-B7-O8-H11 3°; C5-B7-O9-H12 -1°; hydrogen bond O8-H···O4 2.12 Å | 0.004
3: O1-C2-C3-O4 4°; C2-C3-C5-O6 -129°; C3-C5-B7-O8 174°; C5-B7-O8-H11 0°; C5-B7-O9-H12 179° | 0.229
4: O1-C2-C3-O4 175°; C2-C3-C5-O6 138°; C3-C5-B7-O8 144°; C5-B7-O8-H11 179°; C5-B7-O9-H12 -179° | 0.255
5: O1-C2-C3-O4 1°; C2-C3-C5-O6 9°; C3-C5-B7-O8 -102°; C5-B7-O8-H11 -179°; C5-B7-O9-H12 179° | 0.302

C=C[C@@H](F)SC#N

1: C1-C2-C3-F4 -8°; C2-C3-S5-C6 162° | 0.000
2: C1-C2-C3-F4 -9°; C2-C3-S5-C6 -50° | 0.000
3: C1-C2-C3-F4 124°; C2-C3-S5-C6 -49° | 0.022
4: C1-C2-C3-F4 0°; C2-C3-S5-C6 69° | 0.084